Distorted molecules: computed positions (Å) and forces (eV/Å, ±0.009); atoms in the order of the SMILES, hydrogens last

NC(=O)CCCC1CCC1:

Energy above the relaxed shape: 5.03 eV

Positions:
N1 -1.84 1.89 2.85
C2 -0.83 1.01 2.39
O3 0.19 1.25 2.54
C4 -1.47 -0.26 1.95
C5 -0.68 -0.85 0.85
C6 -0.50 -0.11 -0.38
C7 0.36 -0.59 -1.31
C8 0.86 0.20 -2.66
C9 2.34 -0.32 -2.58
C10 1.98 -0.73 -1.02
H11 -1.48 2.89 3.22
H12 -2.78 1.76 2.90
H13 -2.44 -0.15 1.47
H14 -1.76 -1.04 2.83
H15 -1.07 -1.92 0.76
H16 0.25 -0.96 1.42
H17 -1.53 0.16 -0.92
H18 -0.31 0.89 -0.09
H19 0.14 -1.62 -1.69
H20 0.82 1.20 -2.51
H21 0.34 -0.06 -3.67
H22 3.17 0.27 -2.68
H23 2.45 -1.20 -3.06
H24 2.22 0.26 -0.33
H25 2.18 -1.56 -0.58

Forces:
N1 4.17 4.48 1.02
C2 -20.78 -3.14 0.02
O3 19.97 3.83 1.68
C4 -2.44 -1.70 0.36
C5 0.91 -4.48 2.36
C6 -6.34 4.04 1.28
C7 7.30 -3.08 -6.49
C8 -0.51 -3.94 -1.30
C9 -3.86 -0.09 4.68
C10 -2.52 9.28 -1.92
H11 -1.14 -3.37 -1.15
H12 -2.90 -0.76 -0.22
H13 -0.64 0.97 0.46
H14 1.35 1.89 -1.83
H15 0.63 1.23 -0.52
H16 0.87 -0.39 -0.96
H17 1.31 -1.11 0.99
H18 1.03 1.10 0.21
H19 -0.42 0.48 0.32
H20 -0.21 3.49 0.47
H21 0.59 0.48 1.84
H22 1.48 1.66 -0.31
H23 0.37 -2.85 -2.08
H24 -0.31 -2.73 -1.52
H25 2.08 -5.29 2.62

COc1ccc([C@@H](NCCl)C(=O)O)cc1:

Energy above the relaxed shape: 0.38 eV

Positions:
C1 2.63 3.68 1.34
O2 1.37 3.16 1.72
C3 0.94 2.05 1.07
C4 1.66 1.40 0.07
C5 1.12 0.26 -0.52
C6 -0.12 -0.24 -0.14
C7 -0.70 -1.47 -0.78
N8 -1.07 -2.43 0.24
C9 -1.53 -3.69 -0.20
Cl10 -0.31 -4.63 -1.22
C11 -1.93 -1.07 -1.59
O12 -3.07 -1.27 -1.30
O13 -1.55 -0.43 -2.72
C14 -0.74 0.47 0.83
C15 -0.31 1.57 1.46
H16 3.42 2.95 1.51
H17 2.80 4.55 1.98
H18 2.64 3.99 0.30
H19 2.62 1.76 -0.25
H20 1.68 -0.25 -1.30
H21 0.02 -1.88 -1.49
H22 -0.32 -2.51 0.91
H23 -2.40 -3.59 -0.83
H24 -1.73 -4.33 0.65
H25 -2.37 -0.17 -3.17
H26 -1.80 0.06 1.17
H27 -0.85 2.09 2.23

Forces:
C1 -0.02 0.03 -0.02
O2 0.07 -0.01 -0.04
C3 0.20 0.38 0.18
C4 -0.01 -0.04 -0.02
C5 0.31 -0.13 -0.30
C6 1.76 -0.40 -1.44
C7 -0.16 0.05 0.19
N8 0.02 0.02 -0.04
C9 -0.01 0.00 0.00
Cl10 0.00 0.00 -0.01
C11 -0.05 0.01 -0.01
O12 0.03 0.00 -0.01
O13 0.03 -0.01 0.02
C14 -6.04 -2.57 1.71
C15 1.63 1.92 0.56
H16 0.02 -0.01 0.01
H17 0.00 0.01 0.00
H18 0.00 -0.01 0.02
H19 0.01 0.00 -0.01
H20 0.07 0.02 -0.03
H21 0.02 0.04 0.02
H22 0.00 0.00 0.01
H23 0.02 0.00 0.00
H24 -0.01 -0.01 0.01
H25 -0.03 0.01 -0.01
H26 2.24 0.87 -0.72
H27 -0.10 -0.16 -0.08

N#CCN(Cc1ccccc1)C(=O)O:

Energy above the relaxed shape: 3.26 eV

Positions:
N1 -0.36 3.50 1.34
C2 -0.83 2.61 1.24
C3 -1.42 1.24 1.03
N4 -0.47 0.15 1.63
C5 0.89 0.13 1.02
C6 0.79 -0.26 -0.45
C7 1.15 0.72 -1.40
C8 1.06 0.49 -2.74
C9 0.70 -0.69 -3.18
C10 0.30 -1.71 -2.21
C11 0.37 -1.44 -0.85
C12 -1.11 -0.63 2.46
O13 -2.18 -0.64 2.90
O14 -0.24 -1.63 2.77
H15 -1.61 1.14 0.06
H16 -2.33 1.24 1.69
H17 1.32 -0.68 1.58
H18 1.34 1.11 1.24
H19 1.40 1.78 -1.09
H20 1.35 1.25 -3.48
H21 0.59 -1.01 -4.22
H22 -0.05 -2.64 -2.56
H23 0.06 -2.20 -0.14
H24 -0.68 -2.19 3.35

Forces:
N1 12.52 24.12 2.88
C2 -12.48 -25.33 -3.19
C3 1.53 0.86 6.49
N4 -1.86 5.39 -3.63
C5 -1.41 -0.99 0.86
C6 1.96 5.26 1.14
C7 -0.08 1.69 2.05
C8 1.45 2.82 -1.11
C9 -2.19 -5.54 -0.02
C10 0.78 2.01 -1.11
C11 -1.28 -3.70 -1.28
C12 4.29 -2.71 -0.34
O13 -4.45 0.94 1.34
O14 1.98 0.52 -1.06
H15 -0.79 -0.90 -3.93
H16 0.76 -0.38 -1.08
H17 0.87 0.12 0.03
H18 -0.01 -0.67 -0.42
H19 -0.12 -1.40 -0.04
H20 -0.20 -0.07 0.56
H21 0.25 0.55 0.36
H22 -0.26 -0.89 -0.31
H23 0.03 0.02 -0.01
H24 -1.30 -1.69 1.81

N#Cc1ccc([C@@H]2N[C@@H]2C2CCC2)cc1:

Energy above the relaxed shape: 4.59 eV

Positions:
N1 -1.18 -3.43 -4.81
C2 -0.99 -2.97 -3.62
C3 -0.52 -2.62 -2.34
C4 -1.58 -2.14 -1.47
C5 -1.35 -1.58 -0.30
C6 -0.02 -1.59 0.32
C7 0.35 -1.05 1.55
N8 -0.82 -0.43 2.29
C9 0.28 0.36 1.77
C10 0.07 1.37 0.87
C11 -0.41 2.85 1.38
C12 0.40 3.41 0.06
C13 1.13 2.07 -0.02
C14 0.94 -2.03 -0.53
C15 0.74 -2.49 -1.89
H16 -2.68 -2.09 -2.03
H17 -2.07 -1.14 0.44
H18 1.05 -1.53 2.04
H19 -0.76 -0.40 3.36
H20 1.07 0.73 2.62
H21 -0.80 1.01 0.21
H22 0.25 3.19 2.10
H23 -1.31 3.06 1.46
H24 0.93 4.31 0.29
H25 -0.21 3.58 -0.79
H26 2.17 2.07 0.61
H27 1.39 1.80 -0.95
H28 2.03 -1.92 -0.14
H29 1.49 -2.91 -2.46

Forces:
N1 1.10 3.49 8.57
C2 -0.29 -4.23 -9.44
C3 -3.16 1.46 1.48
C4 -2.84 -0.18 -4.00
C5 0.78 0.96 4.62
C6 -2.67 -1.28 -5.18
C7 -3.42 2.10 1.24
N8 0.48 0.11 1.89
C9 3.44 0.48 5.46
C10 -3.58 3.98 -4.54
C11 9.59 -2.87 -4.30
C12 -1.03 -1.20 1.99
C13 1.94 1.27 5.22
C14 3.88 -0.48 -1.14
C15 -0.47 0.33 2.96
H16 2.81 -0.19 1.91
H17 0.05 -0.52 -1.34
H18 3.02 -2.25 2.40
H19 0.11 -0.68 -2.10
H20 -1.63 -1.02 -1.78
H21 1.05 0.62 0.48
H22 0.49 0.25 1.92
H23 -8.37 1.78 1.03
H24 0.65 0.52 0.02
H25 -0.73 0.03 -0.77
H26 -2.24 0.22 -1.32
H27 0.60 -1.71 -3.28
H28 -1.75 -0.51 -0.88
H29 2.19 -0.45 -1.12

CC[C@@H]1CC[C@H]1[SiH3]:

Energy above the relaxed shape: 0.66 eV

Positions:
C1 -2.02 1.88 0.40
C2 -0.71 1.49 -0.22
C3 -0.28 0.00 0.07
C4 0.09 -0.33 1.52
C5 1.16 -1.27 0.98
C6 1.08 -0.56 -0.36
Si7 1.21 -1.44 -1.95
H8 -1.93 1.81 1.60
H9 -2.30 2.93 0.14
H10 -2.86 1.16 0.12
H11 0.07 2.09 0.13
H12 -0.79 1.60 -1.30
H13 -1.07 -0.69 -0.27
H14 -0.70 -0.80 2.18
H15 0.51 0.49 2.08
H16 2.11 -1.31 1.47
H17 0.81 -2.27 0.83
H18 1.80 0.36 -0.28
H19 0.26 -2.53 -2.02
H20 0.91 -0.50 -3.10
H21 2.56 -2.06 -2.12

Forces:
C1 -1.35 -0.33 2.55
C2 -0.54 -2.77 -1.28
C3 -1.79 1.34 0.14
C4 -1.77 -1.45 0.98
C5 0.54 -0.21 -0.04
C6 1.77 2.81 0.17
Si7 0.62 0.48 -1.07
H8 -0.28 0.23 -2.60
H9 0.17 -1.03 0.26
H10 1.15 1.10 0.27
H11 1.44 1.30 0.56
H12 0.17 0.13 0.05
H13 0.05 0.25 0.18
H14 0.85 0.54 -0.80
H15 0.39 0.76 0.12
H16 0.35 -0.02 0.18
H17 -0.45 -0.89 0.33
H18 -0.91 -1.52 -0.49
H19 -0.53 -0.46 0.07
H20 0.22 -0.44 0.48
H21 -0.12 0.18 -0.06

C[S@@](=O)N(C(=O)O)[Si](C)(C)C:

Energy above the relaxed shape: 0.41 eV

Positions:
C1 -1.78 1.75 -1.51
S2 -1.32 0.03 -1.57
O3 -1.03 -0.26 -3.03
N4 0.16 0.09 -0.79
C5 1.25 0.73 -1.33
O6 2.18 1.04 -0.61
O7 1.18 1.01 -2.64
Si8 0.36 -0.60 0.90
C9 0.47 0.76 2.13
C10 -1.21 -1.64 1.20
C11 1.81 -1.69 0.87
H12 -1.90 2.13 -0.51
H13 -0.98 2.31 -1.99
H14 -2.71 1.88 -2.07
H15 0.45 0.57 -2.97
H16 -0.45 1.41 2.09
H17 0.50 0.36 3.11
H18 1.35 1.38 1.96
H19 -1.10 -2.10 2.15
H20 -2.11 -0.98 1.25
H21 -1.35 -2.41 0.45
H22 1.73 -2.48 0.14
H23 1.88 -2.16 1.88
H24 2.70 -1.17 0.68

Forces:
C1 0.11 0.33 -0.92
S2 0.12 -0.74 -0.63
O3 -0.44 0.36 0.95
N4 -0.99 -0.69 1.07
C5 0.54 0.89 -0.06
O6 0.06 -0.11 -0.53
O7 3.10 1.60 1.94
Si8 -1.26 -0.28 -0.99
C9 -0.94 1.44 -0.98
C10 -0.01 1.97 -0.88
C11 -0.54 -1.04 1.28
H12 -0.08 -0.17 0.64
H13 0.04 0.15 -0.16
H14 0.17 -0.14 0.10
H15 -2.68 -1.65 -1.78
H16 0.96 -0.60 -0.05
H17 0.14 -0.51 1.24
H18 -0.13 -0.04 0.04
H19 0.09 -0.62 1.16
H20 0.62 -0.64 -0.10
H21 -0.10 -0.16 -0.23
H22 -0.17 -0.32 -0.22
H23 0.07 0.18 -0.68
H24 1.32 0.79 -0.19